Calculated isomers (isolated molecules, 298.15 K):

C7H11N (±0.008 eV)

isomer,ΔH relative to the lowest isomer listed (eV)
C=CC/C=N\CC=C,0.137
C=CC/C=N/CC=C,0.000

C8H15NO2S (±0.01 eV)

isomer,ΔH relative to the lowest isomer listed (eV)
CS(=O)(=O)[C@@H]1CC[C@H](/C=C\N)C1,0.046
CS(=O)(=O)[C@@H]1CC[C@@H](/C=C/N)C1,0.033
CS(=O)(=O)[C@@H]1CC[C@H](/C=C/N)C1,0.030
CS(=O)(=O)[C@@H]1CC[C@@H](/C=C\N)C1,0.000

C10H14O2 (±0.01 eV)

isomer,ΔH relative to the lowest isomer listed (eV)
O=C1O[C@@H](C2CC2)C[C@@H]1C1CC1,0.001
O=C1O[C@@H](C2CC2)C[C@H]1C1CC1,0.000

C12H11NO3S (±0.03 eV)

isomer,ΔH relative to the lowest isomer listed (eV)
COCc1ccc(-c2ccc([N+](=O)[O-])cc2)s1,2.001
C[S@@](=O)CC(=O)C(=O)Cc1ccc(C#N)cc1,0.000

C15H23N2O2P (±0.04 eV)

isomer,ΔH relative to the lowest isomer listed (eV)
C[C@@H](CCO[C@H]1N[C@H]1P(C)C)c1ccccc1C(N)=O,1.120
COc1c(C(C)(C)C)cc2c(ncn2P(C)C)c1CO,0.359
COC(=O)C[C@@](C)(CP(C)C)c1ncnc2c1CCC2,0.000

C11H20O (±0.02 eV)

isomer,ΔH relative to the lowest isomer listed (eV)
C=C[C@@H]1CCCCC[C@H]1CCO,1.121
C1CC[C@@H]2CCCCO[C@H]2CC1,0.676
C1CC[C@@H]2CCCC[C@@H]2COC1,0.649
OCCC1C[C@@H]2CCCC[C@H]2C1,0.179
OC[C@]12CCCC[C@@H]1CCCC2,0.006
CC(=O)C1(C(C)C)CCCCC1,0.000